Bonds broken and formed (calculated, gas phase, 298.15 K, bond dissociation enthalpies in kJ/mol, ±2 kJ/mol)

NCc1ccc(Br)s1 + CCl (chloromethane) → CBr (bromomethane) + NCc1ccc(Cl)s1; broken Br-C in NCc1ccc(Br)s1 348.7, C-Cl in CCl (chloromethane) 349.7; formed Br-C in CBr (bromomethane) 293.5, C-Cl in NCc1ccc(Cl)s1 408.0; ΔH 698.4 - 701.5 = -3.1 kJ/mol